Calculated proton affinities of CC(S)N=[N+]=[N-] (isolated molecules, 298.15 K, machine-learned potential, ±0.4 kcal/mol):

ion formed,atom,proton affinity (kcal/mol)
CC([SH2+])N=[N+]=[N-],S,184.4